Conformers, computed (gas phase, atoms numbered as in the SMILES, hydrogens last, ±0.004 eV):

**N#Cc1ccc(NC(=S)NCF)cc1**

| conformer | shape | energy above the lowest (eV) |
| --- | --- | --- |
| 1 | C5-C6-N7-C8 -144°; C6-N7-C8-S9 6°; N7-C8-N10-C11 14°; C8-N10-C11-F12 -75° | 0.000 |
| 2 | C5-C6-N7-C8 -40°; C6-N7-C8-S9 166°; N7-C8-N10-C11 167°; C8-N10-C11-F12 -91° | 0.006 |
| 3 | C5-C6-N7-C8 -141°; C6-N7-C8-S9 -173°; N7-C8-N10-C11 171°; C8-N10-C11-F12 -83° | 0.014 |
| 4 | C5-C6-N7-C8 -139°; C6-N7-C8-S9 1°; N7-C8-N10-C11 173°; C8-N10-C11-F12 -83° | 0.085 |

**N#Cc1ccc(NC(=S)NCO)cc1**

| conformer | shape | energy above the lowest (eV) |
| --- | --- | --- |
| 1 | C5-C6-N7-C8 37°; C6-N7-C8-S9 -171°; N7-C8-N10-C11 174°; C8-N10-C11-O12 -68°; N10-C11-O12-H21 71° | 0.000 |
| 2 | C5-C6-N7-C8 -51°; C6-N7-C8-S9 178°; N7-C8-N10-C11 178°; C8-N10-C11-O12 -71°; N10-C11-O12-H21 71° | 0.027 |
| 3 | C5-C6-N7-C8 -45°; C6-N7-C8-S9 -3°; N7-C8-N10-C11 -179°; C8-N10-C11-O12 70°; N10-C11-O12-H21 -70° | 0.086 |
| 4 | C5-C6-N7-C8 -151°; C6-N7-C8-S9 5°; N7-C8-N10-C11 20°; C8-N10-C11-O12 -73°; N10-C11-O12-H21 -60°; hydrogen bond N7-H···O12 2.05 Å | 0.096 |

**N#Cc1ccc(NC(=S)Nc2cccs2)cc1**

| conformer | shape | energy above the lowest (eV) |
| --- | --- | --- |
| 1 | C5-C6-N7-C8 157°; C6-N7-C8-S9 2°; N7-C8-N10-C11 12°; C8-N10-C11-C12 -88° | 0.000 |
| 2 | C5-C6-N7-C8 24°; C6-N7-C8-S9 1°; N7-C8-N10-C11 8°; C8-N10-C11-C12 -89° | 0.005 |
| 3 | C5-C6-N7-C8 -149°; C6-N7-C8-S9 -164°; N7-C8-N10-C11 -176°; C8-N10-C11-C12 177° | 0.076 |
| 4 | C5-C6-N7-C8 20°; C6-N7-C8-S9 -149°; N7-C8-N10-C11 28°; C8-N10-C11-C12 -149° | 0.077 |
| 5 | C5-C6-N7-C8 -35°; C6-N7-C8-S9 164°; N7-C8-N10-C11 175°; C8-N10-C11-C12 6° | 0.142 |

**NC(=O)NC(=S)NC1CC1**

| conformer | shape | energy above the lowest (eV) |
| --- | --- | --- |
| 1 | H11-N1-C2-O3 12°; N1-C2-N4-C5 -179°; C2-N4-C5-S6 179°; N4-C5-N7-C8 179°; C5-N7-C8-C9 83°; hydrogen bond N7-H···O3 1.86 Å | 0.000 |
| 2 | H11-N1-C2-O3 -159°; N1-C2-N4-C5 -179°; C2-N4-C5-S6 178°; N4-C5-N7-C8 178°; C5-N7-C8-C9 83°; hydrogen bond N7-H···O3 1.86 Å | 0.001 |
| 3 | H11-N1-C2-O3 2°; N1-C2-N4-C5 4°; C2-N4-C5-S6 -2°; N4-C5-N7-C8 8°; C5-N7-C8-C9 -144° | 0.040 |
| 4 | H11-N1-C2-O3 -177°; N1-C2-N4-C5 -1°; C2-N4-C5-S6 -2°; N4-C5-N7-C8 -176°; C5-N7-C8-C9 -151° | 0.150 |
| 5 | H11-N1-C2-O3 -13°; N1-C2-N4-C5 179°; C2-N4-C5-S6 -180°; N4-C5-N7-C8 180°; C5-N7-C8-C9 -37°; hydrogen bond N7-H···O3 1.80 Å | 0.171 |

**NC(=O)NC(=S)NCF**

| conformer | shape | energy above the lowest (eV) |
| --- | --- | --- |
| 1 | H10-N1-C2-O3 -11°; N1-C2-N4-C5 179°; C2-N4-C5-S6 -179°; N4-C5-N7-C8 -177°; C5-N7-C8-F9 89°; hydrogen bond N7-H···O3 1.84 Å | 0.000 |
| 2 | H10-N1-C2-O3 12°; N1-C2-N4-C5 -179°; C2-N4-C5-S6 178°; N4-C5-N7-C8 -180°; C5-N7-C8-F9 171°; hydrogen bond N7-H···O3 1.86 Å | 0.085 |
| 3 | H10-N1-C2-O3 -7°; N1-C2-N4-C5 -6°; C2-N4-C5-S6 -8°; N4-C5-N7-C8 -14°; C5-N7-C8-F9 77° | 0.127 |
| 4 | H10-N1-C2-O3 179°; N1-C2-N4-C5 1°; C2-N4-C5-S6 1°; N4-C5-N7-C8 174°; C5-N7-C8-F9 -85° | 0.154 |
| 5 | H10-N1-C2-O3 -177°; N1-C2-N4-C5 -1°; C2-N4-C5-S6 -1°; N4-C5-N7-C8 -177°; C5-N7-C8-F9 -179° | 0.252 |

**NC(=O)NC(=S)NCc1ccccc1**

| conformer | shape | energy above the lowest (eV) |
| --- | --- | --- |
| 1 | H15-N1-C2-O3 -13°; N1-C2-N4-C5 -180°; C2-N4-C5-S6 179°; N4-C5-N7-C8 177°; C5-N7-C8-C9 -93°; hydrogen bond N7-H···O3 1.84 Å | 0.000 |
| 2 | H15-N1-C2-O3 -13°; N1-C2-N4-C5 178°; C2-N4-C5-S6 -179°; N4-C5-N7-C8 -176°; C5-N7-C8-C9 91°; hydrogen bond N7-H···O3 1.84 Å | 0.002 |
| 3 | H15-N1-C2-O3 -13°; N1-C2-N4-C5 179°; C2-N4-C5-S6 -179°; N4-C5-N7-C8 180°; C5-N7-C8-C9 -179°; hydrogen bond N7-H···O3 1.87 Å | 0.003 |
| 4 | H15-N1-C2-O3 160°; N1-C2-N4-C5 -177°; C2-N4-C5-S6 177°; N4-C5-N7-C8 176°; C5-N7-C8-C9 -82°; hydrogen bond N7-H···O3 1.84 Å | 0.008 |
| 5 | H15-N1-C2-O3 -158°; N1-C2-N4-C5 179°; C2-N4-C5-S6 -179°; N4-C5-N7-C8 -180°; C5-N7-C8-C9 -159°; hydrogen bond N7-H···O3 1.86 Å | 0.008 |